Calculated conformers of CN(c1ccc(F)cc1)[C@]12CCS[C@H]1CC[C@H]2S(C)(=O)=O (isolated molecules, atoms numbered as in the SMILES, hydrogens last, from a machine-learned potential, ±0.4 kJ/mol)

conformer	shape	relative energy (kJ/mol)
1	C1-N2-C3-C4 -52°; C1-N2-C10-C11 179°; C16-C17-S18-C19 -178°	0.00
2	C1-N2-C3-C4 144°; C1-N2-C10-C11 -20°; C16-C17-S18-C19 -78°	0.21
3	C1-N2-C3-C4 -131°; C1-N2-C10-C11 -59°; C16-C17-S18-C19 -66°	0.95
4	C1-N2-C3-C4 -44°; C1-N2-C10-C11 159°; C16-C17-S18-C19 -69°	4.61